## Reaction enthalpies from bond strengths (calculated, gas phase, 298.15 K, bond dissociation enthalpies in kcal/mol, ±0.5 kcal/mol)

NCC=COCCN + chloromethane, CCl → methane, C + NCCOC=CC(N)Cl: ΔH -9.2 kcal/mol
  broken: H-C in NCC=COCCN 80.2, C-Cl in chloromethane, CCl 83.6
  formed: H-C in methane, C 104.7, C-Cl in NCCOC=CC(N)Cl 68.3

O=CC=COC[SiH3] + hydrogen bromide, Br → O=CBr + C=COC[SiH3]: ΔH 7.4 kcal/mol
  broken: C-C in O=CC=COC[SiH3] 102.2, Br-H in hydrogen bromide, Br 87.2
  formed: C-Br in O=CBr 67.7, C-H in C=COC[SiH3] 114.3